Isomers, calculated (isolated molecules, 298.15 K)

C9H14O2 (±0.9 kJ/mol)

isomer: relative enthalpy (kJ/mol)
C=CC[C@H](C=C)O/C=C/CO: 0
C=CC[C@H](C=C)O/C=C\CO: 2

C7H6BrNO3 (±2 kJ/mol)

O=[N+]([O-])COc1cccc(Br)c1: 244
O=[N+]([O-])c1cccc(OCBr)c1: 235
O=[N+]([O-])c1cccc(Br)c1CO: 228
CC(=O)Nc1oc(C=O)cc1Br: 0
O=C(Cc1ccco1)O/N=C\Br: 167

C13H12O (±1 kJ/mol)

CC#C/C=C/C=C/C=C/c1ccco1: 0
CC#C/C=C/C=C/C=C\c1ccco1: 7
CC#C/C=C/C=C\C=C\c1ccco1: 6
CC#C/C=C/C=C\C=C/c1ccco1: 15

C8H9F3O2 (±1 kJ/mol)

O=C1O[C@H](C2CC2)C[C@H]1C(F)(F)F: 0
O=C1O[C@H](C2CC2)C[C@@H]1C(F)(F)F: 0

C9H17F (±0.8 kJ/mol)

C[C@H]1CCC[C@@H](F)[C@H](C)C1: 1
C[C@H]1CCC[C@H](F)[C@H](C)C1: 6
C[C@H]1CCC[C@@H](F)[C@@H](C)C1: 1
C[C@H]1CCC[C@H](F)[C@@H](C)C1: 0

C13H19N5O2S (±4 kJ/mol)

CO[C@H]1C[C@H]2[C@@H](NN)[C@H](Sc3cccnc3)[C@H]2N1/C=N/O: 241
O=C(Nc1nnno1)[C@H]1CC[C@H]2S[C@@H]3NCC[C@@H]3C[C@@H]2C1: 0
C[C@H](CN(C)C)n1cccc1NS(=O)(=O)c1ccnnc1: 74
NCOC[C@]12C[C@H](/N=N/c3cnccn3)CC[C@H]1COS2: 119

C2H6FO5P (±1.7 kJ/mol)

O=P(O)(O)OC[C@H](O)F: 0
O=P(O)(O)O[C@H](F)CO: 12

C12H17NS (±1 kJ/mol)

CN(C)[C@H]1CCC=C[C@@H]1c1cccs1: 0
CN(C)[C@H]1CCC=C[C@H]1c1cccs1: 3